Computed dissociation curves (isolated molecules, molecules kept rigid in the shapes that they have in contact, zero with the same shapes far apart, ±0.1 kcal/mol):

C#CCCCC and Clc1ccccc1, C···Cl

{"distance_angstrom": 3.49, "interaction_energy_kcal_per_mol": -2.4}
{"distance_angstrom": 3.69, "interaction_energy_kcal_per_mol": -4.4}
{"distance_angstrom": 3.89, "interaction_energy_kcal_per_mol": -4.9}
{"distance_angstrom": 4.09, "interaction_energy_kcal_per_mol": -4.6}
{"distance_angstrom": 4.29, "interaction_energy_kcal_per_mol": -4.0}
{"distance_angstrom": 4.59, "interaction_energy_kcal_per_mol": -3.1}
{"distance_angstrom": 4.89, "interaction_energy_kcal_per_mol": -2.3}
{"distance_angstrom": 5.39, "interaction_energy_kcal_per_mol": -1.4}
{"distance_angstrom": 5.89, "interaction_energy_kcal_per_mol": -0.9}
{"distance_angstrom": 6.89, "interaction_energy_kcal_per_mol": -0.4}
{"distance_angstrom": 7.89, "interaction_energy_kcal_per_mol": -0.2}
{"distance_angstrom": 9.89, "interaction_energy_kcal_per_mol": -0.1}

O[C@@H](S)[C@@H]1CO1 and S, H···S

{"distance_angstrom": 2.05, "interaction_energy_kcal_per_mol": -2.9}
{"distance_angstrom": 2.25, "interaction_energy_kcal_per_mol": -5.2}
{"distance_angstrom": 2.45, "interaction_energy_kcal_per_mol": -5.7}
{"distance_angstrom": 2.65, "interaction_energy_kcal_per_mol": -5.4}
{"distance_angstrom": 2.85, "interaction_energy_kcal_per_mol": -4.7}
{"distance_angstrom": 3.15, "interaction_energy_kcal_per_mol": -3.6}
{"distance_angstrom": 3.45, "interaction_energy_kcal_per_mol": -2.7}
{"distance_angstrom": 3.95, "interaction_energy_kcal_per_mol": -1.6}
{"distance_angstrom": 4.45, "interaction_energy_kcal_per_mol": -0.9}
{"distance_angstrom": 5.45, "interaction_energy_kcal_per_mol": -0.4}
{"distance_angstrom": 6.45, "interaction_energy_kcal_per_mol": -0.1}
{"distance_angstrom": 8.45, "interaction_energy_kcal_per_mol": 0.0}